**Proton affinities (calculated, isolated molecules, 298.15 K, ±0.5 kcal/mol)**

CN(C=CC1CCC1)CS(C)(=O)=O

ion formed,atom,proton affinity (kcal/mol)
C[NH+](C=CC1CCC1)CS(C)(=O)=O,N,217.6
CN(C=CC1CCC1)CS(C)(=O)=[OH+],O,197.5

CN(C=CC1CCC1)Cc1ccco1

ion formed,atom,proton affinity (kcal/mol)
C[NH+](C=CC1CCC1)Cc1ccco1,N,228.5

CN(C=CC1CO1)CCN

ion formed,atom,proton affinity (kcal/mol)
CN(C=CC1CO1)CC[NH3+],N,231.0
C[NH+](C=CC1CO1)CCN,N,230.1

CN(C=CCCO)CCF

ion formed,atom,proton affinity (kcal/mol)
C[NH+](C=CCCO)CCF,N,228.9
CN(C=CCC[OH2+])CCF,O,206.6

CN(C=CCCO)CP(C)C

ion formed,atom,proton affinity (kcal/mol)
CN(C=CCCO)C[PH+](C)C,P,231.6
C[NH+](C=CCCO)CP(C)C,N,228.2

CN(C=CCCl)CCO

ion formed,atom,proton affinity (kcal/mol)
C[NH+](C=CCCl)CCO,N,224.7

CN(C=CCF)Cc1ccc(N)cc1

ion formed,atom,proton affinity (kcal/mol)
C[NH+](C=CCF)Cc1ccc(N)cc1,N,230.0
CN(C=CCF)Cc1ccc([NH3+])cc1,N,212.6

CN(C=CCO)CC1CC1

ion formed,atom,proton affinity (kcal/mol)
C[NH+](C=CCO)CC1CC1,N,233.2